One bond to hydrogen stretched or pressed: calculated positions (Å) and forces (eV/Å, ±0.009); atoms in the order of the SMILES, hydrogens last

| molecule | bond | relaxed length (Å) | length (Å) | force on H, away from its neighbour (eV/Å) | energy above the relaxed shape (eV) |
| --- | --- | --- | --- | --- | --- |
| C#CCC(=O)/C(=C\C=C)C(N)=O | C3–H14 | 1.089 | 1.001 | 3.761 | 0.151 |
| COCCN(C)C(=O)CC(F)(F)F | C6–H23 | 1.088 | 1.198 | -2.605 | 0.157 |
| C=CC[C@@H](C=O)CP(C)C | C2–H13 | 1.086 | 0.999 | 3.814 | 0.153 |

C#CCC(=O)/C(=C\C=C)C(N)=O

atom x y z Fx Fy Fz
C1 3.004 2.035 -0.215 0.058 0.006 -0.014
C2 1.824 1.956 0.014 -0.002 0.027 -0.041
C3 0.398 1.819 0.290 0.492 1.271 -3.285
C4 -0.302 0.958 -0.766 0.023 0.066 -0.044
O5 -0.402 1.397 -1.896 -0.021 -0.021 -0.027
C6 -0.917 -0.331 -0.356 0.024 0.008 -0.001
C7 -0.357 -1.192 0.522 -0.008 -0.006 0.009
C8 0.934 -1.117 1.175 -0.027 0.020 -0.017
C9 1.305 -2.049 2.065 0.008 -0.013 0.018
C10 -2.234 -0.785 -0.951 -0.007 0.020 -0.016
N11 -2.657 -0.120 -2.046 0.012 -0.012 0.013
O12 -2.866 -1.693 -0.440 -0.007 -0.014 0.007
H13 4.041 2.122 -0.425 -0.023 -0.006 0.006
H14 0.253 1.456 1.211 -0.538 -1.384 3.456
H15 -0.078 2.798 0.232 0.009 0.016 -0.059
H16 -0.944 -2.083 0.721 0.002 0.003 0.000
H17 1.625 -0.325 0.922 0.011 0.010 0.001
H18 2.269 -2.009 2.550 -0.008 -0.004 -0.002
H19 0.645 -2.868 2.321 0.007 0.006 -0.003
H20 -2.038 0.520 -2.516 0.003 0.007 -0.004
H21 -3.489 -0.460 -2.491 -0.008 -0.002 0.002

COCCN(C)C(=O)CC(F)(F)F

atom x y z Fx Fy Fz
C1 1.237 1.410 -2.722 -0.034 -0.005 0.000
O2 0.203 0.652 -2.133 0.013 -0.010 0.003
C3 0.635 -0.657 -1.826 0.026 0.015 -0.015
C4 -0.484 -1.378 -1.111 0.003 -0.003 -0.011
N5 -0.804 -0.776 0.176 -0.150 0.074 -0.073
C6 -1.863 0.218 0.181 -1.833 -0.997 -0.938
C7 0.015 -1.089 1.208 0.008 -0.018 0.057
O8 0.947 -1.870 1.082 -0.002 0.003 -0.005
C9 -0.240 -0.462 2.573 -0.013 0.012 -0.026
C10 0.469 0.857 2.746 0.005 -0.016 0.030
F11 1.785 0.749 2.575 0.005 0.001 -0.011
F12 0.033 1.784 1.881 -0.005 0.015 -0.017
F13 0.262 1.342 3.977 -0.001 0.001 0.000
H14 1.562 0.962 -3.665 0.008 0.000 -0.005
H15 0.843 2.403 -2.914 0.003 -0.003 -0.001
H16 2.097 1.484 -2.052 0.015 0.006 0.010
H17 0.889 -1.199 -2.746 -0.002 0.008 0.014
H18 1.524 -0.628 -1.188 -0.016 -0.007 -0.010
H19 -0.189 -2.412 -0.947 0.008 -0.005 0.009
H20 -1.385 -1.351 -1.721 -0.008 0.003 0.000
H21 -1.564 1.091 -0.396 -0.092 -0.064 -0.065
H22 -2.102 0.532 1.190 -0.067 -0.049 -0.033
H23 -2.847 -0.256 -0.311 2.126 1.053 1.077
H24 -1.291 -0.303 2.795 -0.004 -0.001 0.004
H25 0.177 -1.147 3.305 0.006 -0.011 0.010

C=CC[C@@H](C=O)CP(C)C

atom x y z Fx Fy Fz
C1 -2.748 -1.364 1.017 0.052 0.000 0.082
C2 -2.451 -0.126 0.625 1.448 -1.277 3.096
C3 -1.546 0.807 1.363 0.023 -0.034 0.066
C4 -0.309 1.177 0.543 -0.005 0.011 0.022
C5 0.437 2.338 1.161 -0.003 0.009 -0.007
O6 0.059 2.950 2.132 0.007 -0.010 -0.014
C7 0.654 -0.006 0.364 0.024 -0.009 0.039
P8 1.866 0.210 -1.014 0.002 -0.002 -0.012
C9 2.739 -1.396 -0.847 -0.005 -0.001 0.010
C10 0.766 -0.206 -2.425 -0.007 0.012 -0.024
H11 -2.340 -1.773 1.932 -0.003 -0.025 0.007
H12 -3.413 -1.993 0.444 -0.010 -0.004 -0.013
H13 -2.848 0.221 -0.224 -1.516 1.329 -3.238
H14 -1.230 0.360 2.307 0.003 0.015 -0.001
H15 -2.078 1.727 1.613 0.000 -0.003 0.000
H16 -0.630 1.520 -0.449 0.005 0.003 -0.011
H17 1.389 2.600 0.667 -0.007 -0.004 0.011
H18 0.074 -0.916 0.191 -0.001 -0.003 -0.002
H19 1.218 -0.157 1.291 -0.017 0.005 -0.024
H20 3.391 -1.546 -1.706 0.006 0.003 -0.005
H21 2.038 -2.230 -0.782 0.002 -0.001 -0.001
H22 3.361 -1.383 0.048 -0.001 -0.001 -0.004
H23 1.362 -0.285 -3.334 -0.005 -0.002 0.017
H24 0.237 -1.147 -2.262 0.002 -0.003 0.003
H25 0.036 0.588 -2.580 0.006 -0.007 0.003